Geometry, computed (gas phase, Å, at the energy minimum)

**C#CN1CCC[C@@H](OC)[C@H]1Oc1nc2c([nH]1)NCN2, C12H17N5O2**

36
C#CN1CCC[C@@H](OC)[C@H]1Oc1nc2c([nH]1)NCN2 C12H17N5O2
C -2.619 1.558 -1.033
H -0.293 0.112 -3.765
C -3.356 -0.125 0.666
H 4.371 -1.600 -0.179
N 4.060 0.839 1.903
C 0.833 0.187 0.657
C -1.840 -3.079 1.592
H -2.954 0.429 1.520
H 5.864 0.190 0.966
H -4.335 0.264 -1.194
H 4.295 0.910 2.884
N -2.332 -1.036 0.130
C -3.809 0.829 -0.422
N 1.579 -0.624 -0.051
H -1.644 -3.944 2.172
H -4.178 -0.743 1.018
N 1.494 0.866 1.643
C 0.306 0.518 -2.943
H 1.012 1.314 2.401
C 4.905 -0.215 1.278
N 4.113 -0.670 0.119
H 0.820 -0.290 -2.422
H -4.516 1.543 0.001
H -2.928 2.199 -1.857
C -2.063 -2.110 0.909
H 1.047 1.202 -3.344
O -0.490 0.353 0.585
C 2.768 0.298 1.663
C -1.601 0.560 -1.550
H -0.495 -1.169 -0.800
H -2.056 -0.057 -2.337
O -0.509 1.276 -2.063
C 2.796 -0.530 0.592
C -1.175 -0.402 -0.439
H 5.059 -1.041 1.988
H -2.131 2.188 -0.288

Rotational constants (GHz): 0.683, 0.240, 0.210

**C[P@@](CC(F)F)[C@H]1CCC[C@H](/C(Cl)=N/c2nnon2)C1, C11H16ClF2N4OP**

36
C[P@@](CC(F)F)[C@H]1CCC[C@H](/C(Cl)=N/c2nnon2)C1 C11H16ClF2N4OP
C -0.607 -0.163 -0.697
P -2.219 -1.056 -0.502
C 1.442 1.776 0.602
H -4.386 -0.937 1.592
N 4.497 1.671 1.853
C 0.503 2.115 -0.521
H 2.034 -0.034 -1.633
Cl 0.781 2.047 2.205
H 0.109 -0.584 0.023
H 0.124 -1.386 -2.331
H -0.767 -3.042 -0.408
H -1.500 1.731 -1.156
C -1.709 -2.775 -0.890
C -2.230 -1.157 1.350
H 2.107 2.397 -1.941
N 4.176 -0.174 3.074
C -0.039 -0.332 -2.108
N 3.233 -0.118 2.248
H -1.264 1.493 0.564
H 0.486 2.395 -2.623
N 2.622 1.366 0.427
H -2.489 -3.450 -0.542
F -3.533 -1.620 3.252
H 1.628 0.349 -3.294
C 1.275 0.428 -2.266
H -0.776 0.039 -2.829
C 1.138 1.903 -1.896
H 0.268 3.175 -0.385
F -3.862 -2.849 1.477
C -3.563 -1.584 1.892
H -2.019 -0.164 1.750
O 4.995 0.925 2.877
H -1.463 -1.842 1.717
H -1.610 -2.898 -1.967
C -0.810 1.325 -0.412
C 3.427 1.027 1.497

Rotational constants (GHz): 0.387, 0.158, 0.134

**CP(C)[C@@H](O)Cc1cc(CCO)ncn1, C10H17N2O2P**

32
CP(C)[C@@H](O)Cc1cc(CCO)ncn1 C10H17N2O2P
H -3.487 -0.397 4.643
C -1.138 0.018 1.722
C 1.336 -0.245 -2.387
H 0.991 0.162 1.910
H 0.166 2.757 -1.998
C 0.276 -0.334 1.248
H -0.929 1.817 1.068
C 0.448 1.745 -1.736
H 3.044 -0.907 -3.456
H 0.438 -1.410 1.326
C -3.155 -0.099 3.649
H 1.358 -1.760 -0.855
H -3.101 0.986 3.590
C 0.543 0.107 -0.161
H 1.574 1.114 -4.683
O -1.306 1.415 1.866
O 1.867 0.469 -5.339
H 1.810 -2.139 -3.220
H 0.561 -0.148 4.351
H -3.887 -0.462 2.928
P -1.525 -0.866 3.309
H -0.782 -0.134 5.486
H -0.619 1.183 4.300
H 1.810 -1.532 -5.551
C 1.965 -1.086 -3.460
C -0.490 0.114 4.466
C 1.435 -0.783 -4.856
C 1.105 -0.740 -1.107
H 0.341 -0.848 -4.854
H -1.857 -0.378 0.989
N 1.002 1.016 -2.701
N 0.207 1.367 -0.486

Rotational constants (GHz): 1.690, 0.190, 0.183

**c1c2c(cc3snnc13)CCOCC2, C10H10N2OS**

24
c1c2c(cc3snnc13)CCOCC2 C10H10N2OS
C -0.376 1.308 1.389
C 0.697 -0.433 0.083
H 0.010 -2.265 -2.759
H -1.255 1.786 1.799
N 1.132 2.972 2.422
H 0.139 -2.484 -0.224
H -1.895 0.488 -1.664
H 1.594 -1.976 -1.066
C -1.834 -0.404 0.306
C 0.888 1.848 1.657
H 2.831 -0.370 -0.056
H 0.033 -0.508 -2.529
C -2.187 -0.452 -1.179
H -1.916 -1.420 0.701
C 1.945 0.100 0.347
C -0.478 0.175 0.609
O -1.623 -1.549 -1.866
H -3.263 -0.573 -1.287
C -0.228 -1.465 -2.060
C 0.589 -1.660 -0.783
H -2.587 0.198 0.816
S 3.376 2.170 1.676
N 2.362 3.266 2.526
C 2.042 1.249 1.142

Rotational constants (GHz): 1.701, 0.363, 0.311

**CC(=O)NC[C@@H](F)Br, C4H7BrFNO**

15
CC(=O)NC[C@@H](F)Br C4H7BrFNO
H 2.003 1.883 0.718
H 2.149 0.529 1.851
C -1.815 -0.908 0.055
C -1.034 -0.100 -0.955
C 1.185 -0.014 0.042
H -0.612 -0.779 -1.691
H -1.705 0.599 -1.450
O 1.371 -1.186 -0.231
H -1.202 -1.640 0.571
H 3.182 0.584 0.428
C 2.188 0.815 0.801
H -0.144 1.546 0.041
Br -3.225 -1.886 -0.839
N 0.037 0.628 -0.319
F -2.377 -0.072 0.979

Rotational constants (GHz): 3.656, 0.561, 0.524